Geometry (calculated, gas phase, Å, at the energy minimum):

48
C16H24BrNO6
H 0.11 -3.99 4.52
O 0.50 -2.02 4.34
H 1.89 -4.38 3.02
Br 2.98 -2.70 0.63
H -2.48 2.54 -1.67
H -0.93 -1.23 -0.62
H -3.17 0.83 -6.17
C -0.99 1.09 -2.22
H 0.70 -4.00 1.76
H 0.81 2.43 0.27
C -2.26 1.17 -4.19
H -1.70 0.29 -2.00
O 3.35 -0.83 3.51
C 0.15 -3.25 3.72
O -2.76 -0.14 -4.31
H 0.77 -0.07 3.92
H -0.94 4.40 -1.15
C 0.59 0.39 -0.36
H 0.42 3.45 -1.73
H -0.75 3.35 -3.74
H 0.64 -0.27 -2.43
C -1.30 2.03 0.05
C 0.33 -0.94 3.44
C -1.42 2.34 -1.45
C 1.02 -1.19 2.07
H -0.74 -0.76 3.26
H -2.00 1.23 0.31
C 3.03 -1.96 3.29
H -2.98 1.91 -3.85
H 4.29 -2.65 4.47
C 0.42 0.64 -1.86
H -1.60 2.91 0.63
H 0.15 1.39 1.51
C 1.19 -3.63 2.65
O 3.61 -3.02 3.88
H 1.13 1.40 -2.19
H 1.60 -0.32 1.80
H -1.46 0.18 -5.96
C -0.15 -0.87 0.05
N 0.01 -1.58 1.10
O -1.00 1.29 -3.65
C -2.36 0.56 -5.50
C 1.97 -2.37 2.28
H -0.84 -3.16 3.26
H 1.65 0.22 -0.17
C -0.66 3.60 -1.83
O -0.97 4.06 -3.13
C 0.12 1.61 0.44
SMILES: O=C(O)[C@@]1(Br)CCOC[C@@H]1/N=C\[C@@H]1CC[C@@H](CO)[C@@H](O[C@H]2CO2)C1

27
C10H7N5O4S
H 2.70 -1.02 1.39
C 0.68 -0.66 2.00
N -2.30 -1.38 -0.13
H -4.07 -0.45 0.23
C -0.92 -0.68 3.73
O -0.87 2.21 -1.10
H -1.58 -0.88 4.56
H 1.06 -0.81 -4.05
H 1.46 -1.77 0.36
N -0.00 0.45 2.07
O 2.28 -1.15 -2.14
H 1.15 2.58 -0.96
C 1.79 0.33 0.04
N -0.93 0.44 3.08
O 2.63 1.19 0.18
C -3.05 -0.29 -0.09
C 1.35 -0.40 -2.26
H 0.56 2.08 -2.57
C -0.61 -0.03 -0.78
C 1.72 -0.88 0.94
C 0.49 1.91 -1.50
C 0.78 0.44 -1.12
C -1.47 1.08 -0.74
N -1.01 -1.24 -0.50
O 0.68 -0.21 -3.40
N -2.72 0.99 -0.40
S 0.22 -1.83 3.16
SMILES: O=C(O)[C@@]1(C(=O)Cc2nncs2)COc2ncnnc21

28
C8H9N5O5S
H -0.06 0.75 2.48
N 1.73 -1.52 -0.24
O 3.50 -2.73 0.68
C 1.79 -0.43 0.60
N 3.50 -4.40 -0.69
O 2.61 -0.28 1.47
O 2.23 2.16 -0.31
C 2.56 -2.59 -0.22
H -5.34 0.91 -2.80
H -2.77 2.26 -1.23
S -0.27 0.51 -1.14
C 1.23 1.98 0.57
C 0.65 0.58 0.45
N -3.86 0.57 -1.73
H -1.66 1.98 1.06
C -1.92 0.38 -0.36
H 2.55 3.07 -0.20
H 1.03 -1.51 -0.97
C -0.40 0.32 1.54
N 2.50 -3.56 -1.09
H -2.23 -0.66 -0.36
C -1.72 0.89 1.06
N 4.11 -4.00 0.31
H -0.49 -0.76 1.67
O 0.84 2.83 1.32
O -4.67 1.47 -2.41
H -2.55 0.59 1.70
C -2.89 1.18 -1.15
SMILES: O=C(O)[C@@]1(C(=O)Nc2nnno2)CC[C@@H](/C=N/O)S1

28
C8H9N5O5S
C -0.58 0.17 -2.73
H 0.83 2.34 0.45
C -0.77 -0.24 1.13
H -0.08 1.29 -5.43
O 2.72 0.99 1.19
S 0.95 -1.07 -0.80
N -3.77 -2.37 3.29
H 0.94 2.30 -2.17
C 1.21 1.47 -1.51
C 0.46 1.54 -0.19
O 0.28 1.04 -4.57
H 3.46 0.81 1.78
N -2.94 -2.97 4.00
H 1.52 -0.15 -2.92
H 2.28 1.48 -1.35
N -1.64 -2.65 3.70
N -0.87 0.59 -3.89
C -1.77 -1.78 2.73
H -0.60 1.70 -0.37
C 0.81 0.14 -2.15
O -3.01 -1.52 2.39
H -1.42 -0.17 -2.14
C 1.78 0.08 1.45
O 1.92 -0.75 2.32
O -1.81 0.19 0.69
C 0.58 0.18 0.52
H 0.22 -1.44 2.47
N -0.70 -1.19 2.12
SMILES: O=C(O)[C@@]1(C(=O)Nc2nnno2)CC[C@H](/C=N\O)S1

30
C10H13F3O4
H -2.32 -2.51 -0.81
H 0.43 1.47 -0.57
C 0.86 -1.17 0.58
H 2.32 -0.70 2.05
H -1.71 0.07 1.03
C 1.49 -0.42 -1.69
H 1.54 -1.97 0.31
H -1.99 1.71 0.52
O 2.23 0.51 -1.51
H 2.11 0.57 0.88
O 1.75 -1.34 -2.60
H 0.21 2.40 1.49
H 1.23 1.05 3.22
C 0.63 0.53 2.47
C -1.23 1.16 -1.78
C 1.57 -0.16 1.48
C -0.41 0.77 -0.57
F -0.58 0.91 -2.92
C -0.71 -1.68 -1.24
H -1.00 1.90 2.65
F -1.50 2.47 -1.76
H 0.07 -0.23 3.01
H 0.05 -1.63 1.15
H 0.98 -1.93 -2.70
C -0.34 1.53 1.86
C 0.27 -0.62 -0.76
O -0.59 -2.37 -2.23
F -2.40 0.51 -1.85
C -1.21 0.99 0.73
O -1.75 -1.83 -0.42
SMILES: O=C(O)C1(C(=O)O)CCCCC[C@@H]1C(F)(F)F